Conformers, calculated (isolated molecules, atoms numbered as in the SMILES, hydrogens last, ±0.4 kJ/mol)

**C=C[C@H](CF)OC/C=C\C1CC1**

| conformer | shape | ΔE (kJ/mol) |
| --- | --- | --- |
| 1 | C1-C2-C3-C4 -118°; C2-C3-C4-F5 62°; C2-C3-O6-C7 -73°; C3-O6-C7-C8 -71°; O6-C7-C8-C9 117° | 0.00 |
| 2 | C1-C2-C3-C4 -120°; C2-C3-C4-F5 61°; C2-C3-O6-C7 -74°; C3-O6-C7-C8 -180°; O6-C7-C8-C9 -114° | 11.95 |
| 3 | C1-C2-C3-C4 -117°; C2-C3-C4-F5 64°; C2-C3-O6-C7 -69°; C3-O6-C7-C8 -179°; O6-C7-C8-C9 107° | 12.57 |
| 4 | C1-C2-C3-C4 -114°; C2-C3-C4-F5 64°; C2-C3-O6-C7 -64°; C3-O6-C7-C8 94°; O6-C7-C8-C9 -131° | 17.75 |
| 5 | C1-C2-C3-C4 109°; C2-C3-C4-F5 -58°; C2-C3-O6-C7 -79°; C3-O6-C7-C8 178°; O6-C7-C8-C9 -139° | 19.02 |

**C=C[C@H](CF)OC/C=C\CC(=O)O**

| conformer | shape | ΔE (kJ/mol) |
| --- | --- | --- |
| 1 | C1-C2-C3-C4 -108°; C2-C3-C4-F5 -179°; C2-C3-O6-C7 -143°; C3-O6-C7-C8 -177°; O6-C7-C8-C9 70°; hydrogen bond O13-H···O6 1.79 Å | 0.00 |
| 2 | C1-C2-C3-C4 -115°; C2-C3-C4-F5 -67°; C2-C3-O6-C7 -178°; C3-O6-C7-C8 177°; O6-C7-C8-C9 67°; hydrogen bond O13-H···O6 1.81 Å | 6.44 |
| 3 | C1-C2-C3-C4 -117°; C2-C3-C4-F5 -52°; C2-C3-O6-C7 -67°; C3-O6-C7-C8 -175°; O6-C7-C8-C9 -129° | 8.66 |
| 4 | C1-C2-C3-C4 -112°; C2-C3-C4-F5 -53°; C2-C3-O6-C7 -63°; C3-O6-C7-C8 179°; O6-C7-C8-C9 -115° | 9.74 |
| 5 | C1-C2-C3-C4 -120°; C2-C3-C4-F5 62°; C2-C3-O6-C7 -73°; C3-O6-C7-C8 -179°; O6-C7-C8-C9 -21° | 9.78 |